Torsional energies, calculated (gas phase, the rest relaxed at each angle, atoms numbered as in the SMILES, hydrogens last, from a machine-learned potential, ±0.004 eV)

**CS(=O)(=O)c1cnc[nH]1**

| C1-S2-C5-C6 angle (degrees) | torsional energy (eV) |
| --- | --- |
| 0 | 0.142 |
| 30 | 0.097 |
| 60 | 0.020 |
| 90 | 0.002 |
| 120 | 0.076 |
| 150 | 0.221 |
| 180 | 0.348 |
| 210 | 0.221 |
| 240 | 0.076 |
| 270 | 0.002 |
| 300 | 0.020 |
| 330 | 0.097 |

**CO/C=C/[N+](=O)[O-]**

| C3-C4-N5-O6 angle (degrees) | torsional energy (eV) |
| --- | --- |
| 0 | 0.000 |
| 30 | 0.054 |
| 60 | 0.206 |
| 90 | 0.331 |
| 120 | 0.205 |
| 150 | 0.053 |
| 180 | 0.000 |
| 210 | 0.053 |
| 240 | 0.205 |
| 270 | 0.331 |
| 300 | 0.206 |
| 330 | 0.054 |

**O=C1C=CC=C[C@@H]1c1ccccc1**

| C6-C7-C8-C9 angle (degrees) | torsional energy (eV) |
| --- | --- |
| 0 | 0.037 |
| 30 | 0.107 |
| 60 | 0.091 |
| 90 | 0.055 |
| 120 | 0.018 |
| 150 | 0.000 |
| 180 | 0.038 |
| 210 | 0.111 |
| 240 | 0.094 |
| 270 | 0.058 |
| 300 | 0.017 |
| 330 | 0.001 |